# Reaction enthalpies from bond strengths, calculated (isolated molecules, 298.15 K, bond dissociation enthalpies in kcal/mol, from a machine-learned potential, ±0.5 kcal/mol)

CC(N)C(N)=O + chlorine (ClCl) -> NC(=O)Cl + CC(N)Cl: ΔH -27.8 kcal/mol
  broken: C-C in CC(N)C(N)=O 82.0, Cl-Cl in chlorine (ClCl) 57.8
  formed: C-Cl in NC(=O)Cl 84.4, C-Cl in CC(N)Cl 83.2